Isomers of C6H8N2O2 (calculated, gas phase, 298.15 K, machine-learned potential, ±0.2 kcal/mol)

isomer	enthalpy above the lowest of these (kcal/mol)
CC(=O)/N=C/C=C/C(N)=O	0.0
CC(=O)/N=C/C=C\C(N)=O	1.8
CC(=O)/N=C\C=C\C(N)=O	2.0
CC(=O)/N=C\C=C/C(N)=O	3.7